Conformers, computed (gas phase, atoms numbered as in the SMILES, hydrogens last, from a machine-learned potential, ±0.1 kcal/mol):

**NCN[C@H]1Cc2cncnc2C[C@@H]1[C@@H](N)Sc1nnccc1NN**

conformer,shape,energy above the lowest (kcal/mol)
1,H25-N1-C2-N3 68°; N1-C2-N3-C4 169°; C2-N3-C4-C5 72°; C12-C13-C14-N15 -59°; C13-C14-N15-H39 -167°,0.00
2,H25-N1-C2-N3 -67°; N1-C2-N3-C4 -177°; C2-N3-C4-C5 85°; C12-C13-C14-N15 -59°; C13-C14-N15-H39 75°,0.08
3,H25-N1-C2-N3 -66°; N1-C2-N3-C4 170°; C2-N3-C4-C5 58°; C12-C13-C14-N15 -74°; C13-C14-N15-H39 71°; hydrogen bond N15-H···N18 2.10 Å,1.81
4,H25-N1-C2-N3 -50°; N1-C2-N3-C4 -176°; C2-N3-C4-C5 -67°; C12-C13-C14-N15 -70°; C13-C14-N15-H39 -167°; hydrogen bond N15-H···N18 2.14 Å,2.45
5,H25-N1-C2-N3 54°; N1-C2-N3-C4 168°; C2-N3-C4-C5 56°; C12-C13-C14-N15 156°; C13-C14-N15-H39 36°; hydrogen bond N15-H···N3 2.25 Å; hydrogen bond N23-H···N15 1.98 Å,3.81

**NCNC[C@H]1C[C@H](N)N(C(F)(F)F)[C@@H]1N**

conformer,shape,energy above the lowest (kcal/mol)
1,H16-N1-C2-N3 69°; N1-C2-N3-C4 -180°; C2-N3-C4-C5 -166°; N3-C4-C5-C6 -53°; C6-C7-N8-H27 -177°,0.00
2,H16-N1-C2-N3 -61°; N1-C2-N3-C4 61°; C2-N3-C4-C5 174°; N3-C4-C5-C6 -180°; C6-C7-N8-H27 -63°,0.58
3,H16-N1-C2-N3 59°; N1-C2-N3-C4 60°; C2-N3-C4-C5 169°; N3-C4-C5-C6 -51°; C6-C7-N8-H27 -63°,1.16
4,H16-N1-C2-N3 86°; N1-C2-N3-C4 59°; C2-N3-C4-C5 178°; N3-C4-C5-C6 179°; C6-C7-N8-H27 -62°,1.25

**NCNC[C@H]1CC[C@H]2NC[C@@H](COc3ccc[nH]3)[C@]12C(F)(F)F**

conformer,shape,energy above the lowest (kcal/mol)
1,H24-N1-C2-N3 -68°; N1-C2-N3-C4 179°; C2-N3-C4-C5 173°; N3-C4-C5-C6 171°; C10-C11-C12-O13 -62°,0.00
2,H24-N1-C2-N3 -52°; N1-C2-N3-C4 176°; C2-N3-C4-C5 -83°; N3-C4-C5-C6 176°; C10-C11-C12-O13 -67°,0.72
3,H24-N1-C2-N3 49°; N1-C2-N3-C4 80°; C2-N3-C4-C5 -154°; N3-C4-C5-C6 175°; C10-C11-C12-O13 -65°,1.99
4,H24-N1-C2-N3 -148°; N1-C2-N3-C4 61°; C2-N3-C4-C5 -176°; N3-C4-C5-C6 68°; C10-C11-C12-O13 -171°,2.17
5,H24-N1-C2-N3 67°; N1-C2-N3-C4 177°; C2-N3-C4-C5 179°; N3-C4-C5-C6 62°; C10-C11-C12-O13 -65°,3.42

**NCNC[C@H]1CC[C@H]2NC[C@@H](COc3ccc[nH]3)[C@@]12C(F)(F)F**

conformer,shape,energy above the lowest (kcal/mol)
1,H24-N1-C2-N3 -50°; N1-C2-N3-C4 180°; C2-N3-C4-C5 -177°; N3-C4-C5-C6 79°; C10-C11-C12-O13 -63°,0.00
2,H24-N1-C2-N3 174°; N1-C2-N3-C4 -175°; C2-N3-C4-C5 -175°; N3-C4-C5-C6 80°; C10-C11-C12-O13 -62°,0.20
3,H24-N1-C2-N3 -49°; N1-C2-N3-C4 179°; C2-N3-C4-C5 -175°; N3-C4-C5-C6 82°; C10-C11-C12-O13 -64°,0.26
4,H24-N1-C2-N3 -158°; N1-C2-N3-C4 58°; C2-N3-C4-C5 -175°; N3-C4-C5-C6 -170°; C10-C11-C12-O13 -60°,1.07
5,H24-N1-C2-N3 68°; N1-C2-N3-C4 67°; C2-N3-C4-C5 148°; N3-C4-C5-C6 -67°; C10-C11-C12-O13 -67°; hydrogen bond N3-H···N9 2.27 Å,2.48

**NCNCCO[C@H]1C[C@H](F)[C@H]2CC[C@@]2(OCc2nc[nH]n2)S1**

conformer,shape,energy above the lowest (kcal/mol)
1,H23-N1-C2-N3 165°; N1-C2-N3-C4 90°; C2-N3-C4-C5 71°; N3-C4-C5-O6 164°; C4-C5-O6-C7 112°; hydrogen bond N20-H···N1 1.86 Å,0.00
2,H23-N1-C2-N3 -151°; N1-C2-N3-C4 173°; C2-N3-C4-C5 -67°; N3-C4-C5-O6 -66°; C4-C5-O6-C7 135°,1.92
3,H23-N1-C2-N3 -37°; N1-C2-N3-C4 179°; C2-N3-C4-C5 -67°; N3-C4-C5-O6 86°; C4-C5-O6-C7 -164°; hydrogen bond N20-H···N1 1.96 Å,2.78
4,H23-N1-C2-N3 68°; N1-C2-N3-C4 79°; C2-N3-C4-C5 -78°; N3-C4-C5-O6 69°; C4-C5-O6-C7 87°; hydrogen bond N1-H···O6 2.06 Å,4.43

**NCNCCO[C@H]1C[C@H](F)[C@@H]2CC[C@]2(OCc2nc[nH]n2)S1**

conformer,shape,energy above the lowest (kcal/mol)
1,H23-N1-C2-N3 -63°; N1-C2-N3-C4 -105°; C2-N3-C4-C5 76°; N3-C4-C5-O6 -71°; C4-C5-O6-C7 -163°; O6 on C7 axial; F10 on C9 equatorial; C12 on C11 axial; C13 on C14 axial; O15 on C14 axial; hydrogen bond N1-H···O15 2.27 Å,0.00
2,H23-N1-C2-N3 -51°; N1-C2-N3-C4 179°; C2-N3-C4-C5 70°; N3-C4-C5-O6 172°; C4-C5-O6-C7 -148°; hydrogen bond N3-H···N21 2.27 Å; hydrogen bond N20-H···N1 1.94 Å,0.99
3,H23-N1-C2-N3 -66°; N1-C2-N3-C4 -74°; C2-N3-C4-C5 164°; N3-C4-C5-O6 63°; C4-C5-O6-C7 69°; O6 on C7 axial; F10 on C9 equatorial; C12 on C11 axial; C13 on C14 axial; O15 on C14 axial,1.07
4,H23-N1-C2-N3 51°; N1-C2-N3-C4 -177°; C2-N3-C4-C5 87°; N3-C4-C5-O6 -176°; C4-C5-O6-C7 -84°; O6 on C7 axial; F10 on C9 equatorial; C12 on C11 axial; C13 on C14 axial; O15 on C14 axial,3.67
5,H23-N1-C2-N3 -177°; N1-C2-N3-C4 -176°; C2-N3-C4-C5 -60°; N3-C4-C5-O6 -58°; C4-C5-O6-C7 169°; O6 on C7 axial; F10 on C9 equatorial; C12 on C11 axial; C13 on C14 axial; O15 on C14 axial,4.55